Isomers, calculated (gas phase, 298.15 K)

C5H7ClN2O3 (±0.2 kcal/mol)

isomer: relative enthalpy (kcal/mol)
CC(=O)N/C=N/OC(=O)CCl: 3.5
CC(=O)N/C=N\OC(=O)CCl: 0.0

C15H21N3O4S (±0.3 kcal/mol)

CS(=O)(=O)c1ccc(NC(=O)N[C@]23CCO[C@H]2CCCN3)cc1: 0.0
CS(=O)(=O)c1ccc(NC(=O)N[C@]23CCO[C@@H]2CCCN3)cc1: 2.0

C9H13NO (±0.5 kcal/mol)

C=C(C#N)CO/C=C/C(C)C: 30.7
CN(C)Cc1cccc(O)c1: 1.1
N#CC[C@H]1C[C@H]1/C=C/CCO: 30.6
CN(C)C/C=C/c1ccco1: 28.2
COc1ccncc1C(C)C: 0.0

C10H20N2 (±0.5 kcal/mol)

CC[C@H]1C[C@H]2CCNCC[C@H]2N1: 0.0
C[C@H]1C[C@H]2CNCCCC[C@@H]2N1: 2.8
CN(C)[C@H]1CCC[C@@H](C2CC2)N1: 21.3
CC(C)[C@H]1CCN[C@H]2CN[C@H]2C1: 18.6
CC(C)(C)[C@H]1CCC[C@H]2N[C@]21N: 8.1
C1CC[C@H]2CCCNC[C@@H]2NC1: 6.2
C1CN[C@H]2CCCNCC[C@H]2C1: 5.3
C1CC[C@H]2NCNCCC[C@H]2C1: 1.6